Conformers (calculated, isolated molecules, atoms numbered as in the SMILES, hydrogens last, from a machine-learned potential, ±0.1 kcal/mol):

Cc1ccc([C@@H]2CC[C@@H]2c2ccncc2)cc1

| conformer | shape | relative energy (kcal/mol) |
| --- | --- | --- |
| 1 | C4-C5-C6-C7 -150°; C8-C9-C10-C11 -6° | 0.00 |
| 2 | C4-C5-C6-C7 -175°; C8-C9-C10-C11 152° | 0.03 |
| 3 | C4-C5-C6-C7 -175°; C8-C9-C10-C11 -35° | 0.08 |
| 4 | C4-C5-C6-C7 -15°; C8-C9-C10-C11 143° | 0.89 |

Cc1ccc([C@@H]2CC[C@H]2c2ccncc2)cc1

| conformer | shape | relative energy (kcal/mol) |
| --- | --- | --- |
| 1 | C4-C5-C6-C7 47°; C8-C9-C10-C11 167° | 0.00 |
| 2 | C4-C5-C6-C7 54°; C8-C9-C10-C11 157° | 0.01 |
| 3 | C4-C5-C6-C7 42°; C8-C9-C10-C11 -160° | 0.31 |
| 4 | C4-C5-C6-C7 -21°; C8-C9-C10-C11 55° | 0.34 |
| 5 | C4-C5-C6-C7 123°; C8-C9-C10-C11 128° | 0.53 |

Cl[C@@H]1CC[C@@H]1C1CC1

| conformer | shape | relative energy (kcal/mol) |
| --- | --- | --- |
| 1 | C4-C5-C6-C7 164° | 0.00 |
| 2 | C4-C5-C6-C7 53° | 0.40 |
| 3 | C4-C5-C6-C7 165° | 0.41 |
| 4 | C4-C5-C6-C7 -29° | 1.46 |
| 5 | C4-C5-C6-C7 -155° | 2.94 |

Cl[C@@H]1CC[C@H]1C1CC1

| conformer | shape | relative energy (kcal/mol) |
| --- | --- | --- |
| 1 | C4-C5-C6-C7 -163° | 0.00 |
| 2 | C4-C5-C6-C7 36° | 0.39 |
| 3 | C4-C5-C6-C7 -97° | 2.41 |
| 4 | C4-C5-C6-C7 22° | 2.65 |

Cl[C@@H]1CC[C@@H]1Cc1ccccc1

| conformer | shape | relative energy (kcal/mol) |
| --- | --- | --- |
| 1 | C4-C5-C6-C7 74°; C5-C6-C7-C8 76° | 0.00 |
| 2 | C4-C5-C6-C7 67°; C5-C6-C7-C8 -94° | 0.76 |
| 3 | C4-C5-C6-C7 173°; C5-C6-C7-C8 115° | 1.68 |
| 4 | C4-C5-C6-C7 -32°; C5-C6-C7-C8 86° | 1.78 |

Cl[C@@H]1CC[C@H]1Cc1ccccc1

| conformer | shape | relative energy (kcal/mol) |
| --- | --- | --- |
| 1 | C4-C5-C6-C7 55°; C5-C6-C7-C8 89° | 0.00 |
| 2 | C4-C5-C6-C7 -69°; C5-C6-C7-C8 95° | 0.32 |
| 3 | C4-C5-C6-C7 171°; C5-C6-C7-C8 81° | 0.94 |